**Calculated vibrations (isolated molecules, harmonic)**

CC#C/C=N\C(=O)CCl, C6H6ClNO:

Frequencies (harmonic, cm-1): 10, 33, 52, 66, 119, 178, 221, 301, 339, 386, 441, 530, 639, 703, 762, 834, 848, 952, 970, 1050, 1058, 1154, 1187, 1250, 1286, 1414, 1418, 1465, 1486, 1488, 1674, 1767, 2298, 3053, 3100, 3130, 3135, 3149, 3183
Zero-point energy: 67.4 kcal/mol
Entropy at 298.15 K (vibrations below 60 cm^-1 counted as 60): 430.0 J/(mol K)
Rotational constants (GHz): 1.699, 0.938, 0.779

COCC(=O)C[C@@H](O)c1ccc(C)cc1, C12H16O3:

Frequencies (harmonic, cm-1): 14, 26, 34, 44, 58, 83, 101, 119, 188, 214, 228, 234, 314, 315, 346, 408, 413, 444, 481, 495, 533, 542, 572, 622, 650, 726, 768, 819, 832, 850, 856, 890, 958, 965, 989, 1007, 1024, 1040, 1065, 1079, 1117, 1134, 1146, 1186, 1193, 1199, 1207, 1232, 1241, 1243, 1248, 1269, 1328, 1343, 1352, 1387, 1402, 1417, 1428, 1440, 1451, 1475, 1494, 1496, 1502, 1503, 1518, 1558, 1625, 1669, 1759, 2985, 3004, 3005, 3034, 3038, 3044, 3064, 3093, 3103, 3126, 3151, 3158, 3172, 3178, 3216, 3791
Zero-point energy: 163.1 kcal/mol
Entropy at 298.15 K (vibrations below 60 cm^-1 counted as 60): 538.2 J/(mol K)
Rotational constants (GHz): 1.102, 0.260, 0.227

Cc1ccc([C@@H](C=O)NC#N)c(NO)c1/C=N/O, C11H12N4O3:

Frequencies (harmonic, cm-1): 36, 43, 80, 98, 109, 121, 145, 172, 183, 196, 203, 214, 237, 243, 275, 308, 350, 371, 387, 396, 406, 418, 468, 513, 547, 552, 572, 583, 616, 648, 683, 708, 748, 798, 800, 838, 882, 908, 964, 968, 974, 1000, 1015, 1032, 1062, 1076, 1111, 1114, 1165, 1190, 1241, 1254, 1290, 1303, 1316, 1330, 1336, 1407, 1421, 1428, 1441, 1465, 1475, 1499, 1500, 1508, 1548, 1623, 1648, 1674, 1779, 2285, 2976, 3041, 3048, 3106, 3136, 3151, 3182, 3198, 3476, 3542, 3693, 3835
Zero-point energy: 143.9 kcal/mol
Entropy at 298.15 K (vibrations below 60 cm^-1 counted as 60): 552.2 J/(mol K)
Rotational constants (GHz): 0.609, 0.314, 0.234

Cc1ccc([C@@H](C=O)NC#N)c(NO)c1/C=N\O, C11H12N4O3:

Frequencies (harmonic, cm-1): 37, 49, 72, 76, 105, 125, 137, 141, 172, 181, 201, 221, 231, 246, 268, 308, 323, 362, 406, 423, 458, 466, 472, 538, 549, 564, 577, 591, 629, 638, 700, 716, 757, 791, 821, 840, 854, 894, 901, 931, 958, 972, 994, 1029, 1062, 1066, 1087, 1110, 1161, 1186, 1238, 1249, 1290, 1302, 1323, 1330, 1340, 1377, 1406, 1421, 1431, 1449, 1476, 1483, 1495, 1503, 1531, 1624, 1654, 1692, 1774, 2286, 2983, 3037, 3048, 3102, 3136, 3172, 3181, 3197, 3545, 3558, 3688, 3836
Zero-point energy: 143.7 kcal/mol
Entropy at 298.15 K (vibrations below 60 cm^-1 counted as 60): 556.1 J/(mol K)
Rotational constants (GHz): 0.621, 0.348, 0.254